Conformers, computed (isolated molecules, atoms numbered as in the SMILES, hydrogens last, from a machine-learned potential, ±0.4 kJ/mol)

C[C@H]([C@@H]1CCCCCNC1)[C@H]1CCNCCCN1:

| conformer | shape | relative energy (kJ/mol) |
| --- | --- | --- |
| 1 | C1-C2-C3-C4 62°; C1-C2-C11-C12 -177°; hydrogen bond N18-H···N14 2.23 Å | 0.00 |
| 2 | C1-C2-C3-C4 -56°; C1-C2-C11-C12 73° | 5.31 |
| 3 | C1-C2-C3-C4 -47°; C1-C2-C11-C12 -62° | 6.69 |
| 4 | C1-C2-C3-C4 62°; C1-C2-C11-C12 172° | 6.79 |
| 5 | C1-C2-C3-C4 164°; C1-C2-C11-C12 75° | 8.52 |

C[C@H]([C@@H]1CCCCCNC1)[C@@H]1CCNCCCN1:

| conformer | shape | relative energy (kJ/mol) |
| --- | --- | --- |
| 1 | C1-C2-C3-C4 171°; C1-C2-C11-C12 52° | 0.00 |
| 2 | C1-C2-C3-C4 77°; C1-C2-C11-C12 -55° | 0.13 |
| 3 | C1-C2-C3-C4 -80°; C1-C2-C11-C12 -53° | 1.02 |
| 4 | C1-C2-C3-C4 83°; C1-C2-C11-C12 -166° | 7.18 |
| 5 | C1-C2-C3-C4 89°; C1-C2-C11-C12 -162° | 7.20 |

Oc1cncc(-c2ccccc2)c1:

| conformer | shape | relative energy (kJ/mol) |
| --- | --- | --- |
| 1 | H14-O1-C2-C3 0°; C5-C6-C7-C8 -141° | 0.00 |
| 2 | H14-O1-C2-C3 -179°; C5-C6-C7-C8 40° | 2.03 |
| 3 | H14-O1-C2-C3 1°; C5-C6-C7-C8 -90° | 9.20 |

Nc1csc(NS(=O)(=O)c2cccc([N+](=O)[O-])c2)c1:

| conformer | shape | relative energy (kJ/mol) |
| --- | --- | --- |
| 1 | H20-N1-C2-C3 26°; S4-C5-N6-S7 -106°; C5-N6-S7-O8 -62°; N6-S7-C10-C11 93°; C13-C14-N15-O16 0° | 0.00 |
| 2 | H20-N1-C2-C3 -151°; S4-C5-N6-S7 107°; C5-N6-S7-O8 -169°; N6-S7-C10-C11 -94°; C13-C14-N15-O16 -1° | 0.03 |
| 3 | H20-N1-C2-C3 -21°; S4-C5-N6-S7 -106°; C5-N6-S7-O8 -60°; N6-S7-C10-C11 -91°; C13-C14-N15-O16 179° | 2.08 |
| 4 | H20-N1-C2-C3 152°; S4-C5-N6-S7 -106°; C5-N6-S7-O8 -56°; N6-S7-C10-C11 -88°; C13-C14-N15-O16 -4° | 3.28 |